Enthalpies of isomers, calculated (gas phase, 298.15 K, machine-learned potential, ±0.3 kcal/mol):

C12H14O2S

| isomer | ΔH relative to the lowest isomer listed (kcal/mol) |
| --- | --- |
| C=C[C@@H](Oc1ccccc1)S/C=C\OC | 1.5 |
| C=C[C@@H](Oc1ccccc1)S/C=C/OC | 0.0 |

C7H13NO

| isomer | ΔH relative to the lowest isomer listed (kcal/mol) |
| --- | --- |
| CN(/C=C/C1CC1)CO | 41.0 |
| CC(C)C/C=N/CC=O | 17.2 |
| NC[C@@H]1CCC=C1CO | 12.4 |
| CC(C)(C)[C@@](C)(O)C#N | 0.0 |